**Reaction enthalpies from bond strengths (calculated, gas phase, 298.15 K, bond dissociation enthalpies in kcal/mol, ±0.6 kcal/mol)**

O=C(CC1CC1)c1cccc(S)c1 + O → OCC1CC1 + O=Cc1cccc(S)c1
Broken: C-C in O=C(CC1CC1)c1cccc(S)c1 81.3, O-H in O 118.6
Formed: C-O in OCC1CC1 91.9, C-H in O=Cc1cccc(S)c1 91.1
ΔH = 199.9 - 183.0 = 16.9 kcal/mol

O=C(CC1CC1)c1cccc([N+](=O)[O-])c1 + CCl → C + O=C(c1cccc([N+](=O)[O-])c1)C(Cl)C1CC1
Broken: H-C in O=C(CC1CC1)c1cccc([N+](=O)[O-])c1 87.3, C-Cl in CCl 83.6
Formed: H-C in C 104.7, C-Cl in O=C(c1cccc([N+](=O)[O-])c1)C(Cl)C1CC1 69.7
ΔH = 170.9 - 174.4 = -3.5 kcal/mol

O=C(CC1CC1)c1ccccc1 + CCl → C + O=C(CC1CC1)c1ccccc1Cl
Broken: H-C in O=C(CC1CC1)c1ccccc1 111.8, C-Cl in CCl 83.6
Formed: H-C in C 104.7, C-Cl in O=C(CC1CC1)c1ccccc1Cl 92.2
ΔH = 195.4 - 196.9 = -1.5 kcal/mol

O=C(CCc1ccccc1)c1cccc(CO)c1 + CCl → Cc1cccc(C(=O)CCc2ccccc2)c1 + OCCl
Broken: C-C in O=C(CCc1ccccc1)c1cccc(CO)c1 100.8, C-Cl in CCl 83.6
Formed: C-C in Cc1cccc(C(=O)CCc2ccccc2)c1 103.5, C-Cl in OCCl 83.2
ΔH = 184.4 - 186.7 = -2.3 kcal/mol